**Electron affinities of radicals (computed, gas phase, 298.15 K, machine-learned potential, ±0.6 kcal/mol)**

radical,anion,electron affinity (kcal/mol)
COC(=O)[C]1CCC=CC1c1ccccc1,COC(=O)[C-]1CCC=CC1c1ccccc1,39.3
COC(=O)C1CCC=C[C]1C#N,COC(=O)C1CCC=C[C-]1C#N,39.8
COC(=O)[C]1CCC=CC1CF,COC(=O)[C-]1CCC=CC1CF,41.3
COC(=O)C1CCC=CC1[CH]C#N,COC(=O)C1CCC=CC1[CH-]C#N,41.7
COC(=O)[C]1CCC=CC1CC#N,COC(=O)[C-]1CCC=CC1CC#N,47.1
COC(=O)[C]1CCC=CC1C#N,COC(=O)[C-]1CCC=CC1C#N,48.5